Dissociation curves of ethanol (CCO) and nitrogen (N#N), C···N, computed (gas phase, molecules kept rigid in the shapes that they have in contact, zero with the same shapes far apart, machine-learned potential, ±0.004 eV):

| distance (Å) | energy (eV) |
| --- | --- |
| 3.11 | -0.023 |
| 3.31 | -0.054 |
| 3.51 | -0.061 |
| 3.71 | -0.058 |
| 3.91 | -0.050 |
| 4.21 | -0.037 |
| 4.51 | -0.026 |
| 5.01 | -0.015 |
| 5.51 | -0.008 |
| 6.51 | -0.003 |
| 7.51 | -0.001 |
| 9.51 | 0.000 |